Effects of one substituent (computed, gas phase, 298.15 K, from a machine-learned potential, ±2 kJ/mol):

**Bond dissociation enthalpy**

substituent: molecule, product, bond dissociation enthalpy (kJ/mol)
- bromo: FC(F)(F)N1CCOC(Br)C1, FC(F)(F)N1[CH]COC(Br)C1 + [H], 393
- tert-butyl: CC(C)(C)C1CN(C(F)(F)F)CCO1, CC(C)(C)C1CN(C(F)(F)F)[CH]CO1 + [H], 393
- phenyl: FC(F)(F)N1CCOC(c2ccccc2)C1, FC(F)(F)N1[CH]COC(c2ccccc2)C1 + [H], 395
- methoxy: COC1CN(C(F)(F)F)CCO1, COC1CN(C(F)(F)F)[CH]CO1 + [H], 402
- chloro: FC(F)(F)N1CCOC(Cl)C1, FC(F)(F)N1[CH]COC(Cl)C1 + [H], 403
- carbamoyl: NC(=O)C1CN(C(F)(F)F)CCO1, NC(=O)C1CN(C(F)(F)F)[CH]CO1 + [H], 403
- cyano: N#CC1CN(C(F)(F)F)CCO1, N#CC1CN(C(F)(F)F)[CH]CO1 + [H], 403
- ethyl: CCC1CN(C(F)(F)F)CCO1, CCC1CN(C(F)(F)F)[CH]CO1 + [H], 403
- isopropyl: CC(C)C1CN(C(F)(F)F)CCO1, CC(C)C1CN(C(F)(F)F)[CH]CO1 + [H], 403
- hydroxymethyl: OCC1CN(C(F)(F)F)CCO1, OCC1CN(C(F)(F)F)[CH]CO1 + [H], 403
- acetyl: CC(=O)C1CN(C(F)(F)F)CCO1, CC(=O)C1CN(C(F)(F)F)[CH]CO1 + [H], 403
- aminomethyl: NCC1CN(C(F)(F)F)CCO1, NCC1CN(C(F)(F)F)[CH]CO1 + [H], 403
- acetamido: CC(=O)NC1CN(C(F)(F)F)CCO1, CC(=O)NC1CN(C(F)(F)F)[CH]CO1 + [H], 403
- amino: NC1CN(C(F)(F)F)CCO1, NC1CN(C(F)(F)F)[CH]CO1 + [H], 403
- methyl: CC1CN(C(F)(F)F)CCO1, CC1CN(C(F)(F)F)[CH]CO1 + [H], 403
- benzyl: FC(F)(F)N1CCOC(Cc2ccccc2)C1, FC(F)(F)N1[CH]COC(Cc2ccccc2)C1 + [H], 403
- H: FC(F)(F)N1CCOCC1, FC(F)(F)N1[CH]COCC1 + [H], 403
- cyclopropyl: FC(F)(F)N1CCOC(C2CC2)C1, FC(F)(F)N1[CH]COC(C2CC2)C1 + [H], 403
- dimethylamino: CN(C)C1CN(C(F)(F)F)CCO1, CN(C)C1CN(C(F)(F)F)[CH]CO1 + [H], 403
- vinyl: C=CC1CN(C(F)(F)F)CCO1, C=CC1CN(C(F)(F)F)[CH]CO1 + [H], 403
- formyl: O=CC1CN(C(F)(F)F)CCO1, O=CC1CN(C(F)(F)F)[CH]CO1 + [H], 403
- methylthio: CSC1CN(C(F)(F)F)CCO1, CSC1CN(C(F)(F)F)[CH]CO1 + [H], 404
- mercapto: FC(F)(F)N1CCOC(S)C1, FC(F)(F)N1[CH]COC(S)C1 + [H], 404
- fluoro: FC1CN(C(F)(F)F)CCO1, FC1CN(C(F)(F)F)[CH]CO1 + [H], 405
- ethynyl: C#CC1CN(C(F)(F)F)CCO1, C#CC1CN(C(F)(F)F)[CH]CO1 + [H], 405
- methylsulfonyl: CS(=O)(=O)C1CN(C(F)(F)F)CCO1, CS(=O)(=O)C1CN(C(F)(F)F)[CH]CO1 + [H], 405
- trifluoromethyl: FC(F)(F)C1CN(C(F)(F)F)CCO1, FC(F)(F)C1CN(C(F)(F)F)[CH]CO1 + [H], 405
- hydroxy: OC1CN(C(F)(F)F)CCO1, OC1CN(C(F)(F)F)[CH]CO1 + [H], 405
- methoxycarbonyl: COC(=O)C1CN(C(F)(F)F)CCO1, COC(=O)C1CN(C(F)(F)F)[CH]CO1 + [H], 406
- nitro: O=[N+]([O-])C1CN(C(F)(F)F)CCO1, O=[N+]([O-])C1CN(C(F)(F)F)[CH]CO1 + [H], 406
- acetoxy: CC(=O)OC1CN(C(F)(F)F)CCO1, CC(=O)OC1CN(C(F)(F)F)[CH]CO1 + [H], 406
- carboxy: O=C(O)C1CN(C(F)(F)F)CCO1, O=C(O)C1CN(C(F)(F)F)[CH]CO1 + [H], 409

- 4-chlorophenyl: C=CC(C#N)Cc1ccc(Cl)cc1, C=CC(C#N)[CH]c1ccc(Cl)cc1 + [H], 379
- phenoxy: C=CC(C#N)COc1ccccc1, C=CC(C#N)[CH]Oc1ccccc1 + [H], 406
- bromo: C=CC(C#N)CBr, C=CC(C#N)[CH]Br + [H], 418
- allyl: C=CCCC(C#N)C=C, C=CC[CH]C(C#N)C=C + [H], 421
- hydroxymethyl: C=CC(C#N)CCO, C=CC(C#N)[CH]CO + [H], 427
- aminomethyl: C=CC(C#N)CCN, C=CC(C#N)[CH]CN + [H], 427
- H: C=CC(C)C#N, [CH2]C(C#N)C=C + [H], 433

**Proton affinity**

substituent: molecule, product, proton affinity (kJ/mol)
- cyano: N#CN1CCN([N+](=O)[O-])CC1, N#CN1CC[NH+]([N+](=O)[O-])CC1, 784
- nitro: O=[N+]([O-])N1CCN([N+](=O)[O-])CC1, O=[N+]([O-])N1CC[NH+]([N+](=O)[O-])CC1, 786
- trifluoromethyl: O=[N+]([O-])N1CCN(C(F)(F)F)CC1, O=[N+]([O-])[NH+]1CCN(C(F)(F)F)CC1, 797
- formyl: O=CN1CCN([N+](=O)[O-])CC1, O=CN1CC[NH+]([N+](=O)[O-])CC1, 798
- fluoro: O=[N+]([O-])N1CCN(F)CC1, O=[N+]([O-])[NH+]1CCN(F)CC1, 801
- chloro: O=[N+]([O-])N1CCN(Cl)CC1, O=[N+]([O-])[NH+]1CCN(Cl)CC1, 805
- bromo: O=[N+]([O-])N1CCN(Br)CC1, O=[N+]([O-])[NH+]1CCN(Br)CC1, 807
- carboxy: O=C(O)N1CCN([N+](=O)[O-])CC1, O=C(O)N1CC[NH+]([N+](=O)[O-])CC1, 808
- acetyl: CC(=O)N1CCN([N+](=O)[O-])CC1, CC(=O)N1CC[NH+]([N+](=O)[O-])CC1, 810
- ethynyl: C#CN1CCN([N+](=O)[O-])CC1, C#CN1CC[NH+]([N+](=O)[O-])CC1, 813
- mercapto: O=[N+]([O-])N1CCN(S)CC1, O=[N+]([O-])[NH+]1CCN(S)CC1, 815
- methoxycarbonyl: COC(=O)N1CCN([N+](=O)[O-])CC1, COC(=O)N1CC[NH+]([N+](=O)[O-])CC1, 817
- acetoxy: CC(=O)ON1CCN([N+](=O)[O-])CC1, CC(=O)ON1CC[NH+]([N+](=O)[O-])CC1, 819
- methylsulfonyl: CS(=O)(=O)N1CCN([N+](=O)[O-])CC1, CS(=O)(=O)N1CC[NH+]([N+](=O)[O-])CC1, 820
- vinyl: C=CN1CCN([N+](=O)[O-])CC1, C=CN1CC[NH+]([N+](=O)[O-])CC1, 821
- methylthio: CSN1CCN([N+](=O)[O-])CC1, CSN1CC[NH+]([N+](=O)[O-])CC1, 823
- amino: NN1CCN([N+](=O)[O-])CC1, NN1CC[NH+]([N+](=O)[O-])CC1, 824
- hydroxy: O=[N+]([O-])N1CCN(O)CC1, O=[N+]([O-])[NH+]1CCN(O)CC1, 825
- carbamoyl: NC(=O)N1CCN([N+](=O)[O-])CC1, NC(=O)N1CC[NH+]([N+](=O)[O-])CC1, 829
- methoxy: CON1CCN([N+](=O)[O-])CC1, CON1CC[NH+]([N+](=O)[O-])CC1, 830
- H: O=[N+]([O-])N1CCNCC1, O=[N+]([O-])[NH+]1CCNCC1, 830
- methyl: CN1CCN([N+](=O)[O-])CC1, CN1CC[NH+]([N+](=O)[O-])CC1, 831
- dimethylamino: CN(C)N1CCN([N+](=O)[O-])CC1, CN(C)N1CC[NH+]([N+](=O)[O-])CC1, 833
- ethyl: CCN1CCN([N+](=O)[O-])CC1, CCN1CC[NH+]([N+](=O)[O-])CC1, 834
- cyclopropyl: O=[N+]([O-])N1CCN(C2CC2)CC1, O=[N+]([O-])[NH+]1CCN(C2CC2)CC1, 834
- phenyl: O=[N+]([O-])N1CCN(c2ccccc2)CC1, O=[N+]([O-])[NH+]1CCN(c2ccccc2)CC1, 836
- benzyl: O=[N+]([O-])N1CCN(Cc2ccccc2)CC1, O=[N+]([O-])[NH+]1CCN(Cc2ccccc2)CC1, 838
- isopropyl: CC(C)N1CCN([N+](=O)[O-])CC1, CC(C)N1CC[NH+]([N+](=O)[O-])CC1, 839
- tert-butyl: CC(C)(C)N1CCN([N+](=O)[O-])CC1, CC(C)(C)N1CC[NH+]([N+](=O)[O-])CC1, 842
- hydroxymethyl: O=[N+]([O-])N1CCN(CO)CC1, O=[N+]([O-])[NH+]1CCN(CO)CC1, 845
- acetamido: CC(=O)NN1CCN([N+](=O)[O-])CC1, CC(=O)NN1CC[NH+]([N+](=O)[O-])CC1, 864
- aminomethyl: NCN1CCN([N+](=O)[O-])CC1, NCN1CC[NH+]([N+](=O)[O-])CC1, 864